Bond dissociation enthalpies, calculated (gas phase, 298.15 K, ±0.6 kcal/mol):

**CCCC=Cc1cccc(F)c1**

bond: radicals formed; bond dissociation enthalpy (kcal/mol)
C-C: [CH3] + [CH2]CC=Cc1cccc(F)c1; 90.1
C-C: [CH2]C + [CH2]C=Cc1cccc(F)c1; 69.8
C-C: [CH2]CC + [CH]=Cc1cccc(F)c1; 101.2
C-C: [CH]=CCCC + Fc1c[c]ccc1; 117.0
C-F: CCCC=Cc1c[c]ccc1 + [F]; 126.6
C-H: [CH2]CCC=Cc1cccc(F)c1 + [H]; 101.3
C-H: C[CH]CC=Cc1cccc(F)c1 + [H]; 98.9
C-H: CC[CH]C=Cc1cccc(F)c1 + [H]; 81.4
C-H: CCC[C]=Cc1cccc(F)c1 + [H]; 107.7
C-H: CCCC=[C]c1cccc(F)c1 + [H]; 104.1
C-H: CCCC=Cc1[c]ccc(F)c1 + [H]; 113.8
C-H: CCCC=Cc1c[c]cc(F)c1 + [H]; 112.9
C-H: CCCC=Cc1cc[c]c(F)c1 + [H]; 115.5
C-H: CCCC=Cc1[c]c(F)ccc1 + [H]; 114.6

**CCCC=Cc1cccc(N(C)C)c1**

C-C: [CH3] + [CH2]CC=Cc1cccc(N(C)C)c1; 89.7
C-C: [CH2]C + [CH2]C=Cc1cccc(N(C)C)c1; 69.9
C-C: [CH2]CC + [CH]=Cc1cccc(N(C)C)c1; 100.6
C-C: [CH]=CCCC + CN(C)c1c[c]ccc1; 116.2
C-N: CCCC=Cc1c[c]ccc1 + C[N]C; 94.2
C-N: CCCC=Cc1cccc([N]C)c1 + [CH3]; 69.6
C-H: [CH2]CCC=Cc1cccc(N(C)C)c1 + [H]; 101.2
C-H: C[CH]CC=Cc1cccc(N(C)C)c1 + [H]; 98.9
C-H: CC[CH]C=Cc1cccc(N(C)C)c1 + [H]; 81.3
C-H: CCC[C]=Cc1cccc(N(C)C)c1 + [H]; 107.6
C-H: CCCC=[C]c1cccc(N(C)C)c1 + [H]; 104.0
C-H: CCCC=Cc1[c]ccc(N(C)C)c1 + [H]; 113.1
C-H: CCCC=Cc1c[c]cc(N(C)C)c1 + [H]; 112.0
C-H: CCCC=Cc1cc[c]c(N(C)C)c1 + [H]; 111.4
C-H: [CH2]N(C)c1cccc(C=CCCC)c1 + [H]; 90.0
C-H: CCCC=Cc1[c]c(N(C)C)ccc1 + [H]; 110.6

**CCCC=Cc1cccc(O)c1**

C-C: [CH3] + [CH2]CC=Cc1cccc(O)c1; 89.7
C-C: [CH2]C + [CH2]C=Cc1cccc(O)c1; 69.7
C-C: [CH2]CC + [CH]=Cc1cccc(O)c1; 100.7
C-C: [CH]=CCCC + Oc1c[c]ccc1; 116.6
C-O: CCCC=Cc1c[c]ccc1 + [OH]; 111.3
C-H: [CH2]CCC=Cc1cccc(O)c1 + [H]; 101.3
C-H: C[CH]CC=Cc1cccc(O)c1 + [H]; 98.9
C-H: CC[CH]C=Cc1cccc(O)c1 + [H]; 81.2
C-H: CCC[C]=Cc1cccc(O)c1 + [H]; 107.7
C-H: CCCC=[C]c1cccc(O)c1 + [H]; 104.1
C-H: CCCC=Cc1[c]ccc(O)c1 + [H]; 113.9
C-H: CCCC=Cc1c[c]cc(O)c1 + [H]; 112.7
C-H: CCCC=Cc1cc[c]c(O)c1 + [H]; 113.5
O-H: CCCC=Cc1cccc([O])c1 + [H]; 87.3
C-H: CCCC=Cc1[c]c(O)ccc1 + [H]; 112.7

**CCCC=Cc1cccc(OC(C)=O)c1**

C-C: [CH3] + [CH2]CC=Cc1cccc(OC(C)=O)c1; 89.9
C-C: [CH2]C + [CH2]C=Cc1cccc(OC(C)=O)c1; 70.0
C-C: [CH2]CC + [CH]=Cc1cccc(OC(C)=O)c1; 101.1
C-C: [CH]=CCCC + CC(=O)Oc1c[c]ccc1; 117.1
C-O: CCCC=Cc1c[c]ccc1 + CC([O])=O; 100.0
C-O: CCCC=Cc1cccc([O])c1 + C[C]=O; 76.0
C-C: CCCC=Cc1cccc(O[C]=O)c1 + [CH3]; 92.8
C-H: [CH2]CCC=Cc1cccc(OC(C)=O)c1 + [H]; 101.5
C-H: C[CH]CC=Cc1cccc(OC(C)=O)c1 + [H]; 99.1
C-H: CC[CH]C=Cc1cccc(OC(C)=O)c1 + [H]; 81.3
C-H: CCC[C]=Cc1cccc(OC(C)=O)c1 + [H]; 107.9
C-H: CCCC=[C]c1cccc(OC(C)=O)c1 + [H]; 104.2
C-H: CCCC=Cc1[c]ccc(OC(C)=O)c1 + [H]; 113.7
C-H: CCCC=Cc1c[c]cc(OC(C)=O)c1 + [H]; 113.0
C-H: CCCC=Cc1cc[c]c(OC(C)=O)c1 + [H]; 114.2
C-H: [CH2]C(=O)Oc1cccc(C=CCCC)c1 + [H]; 98.6
C-H: CCCC=Cc1[c]c(OC(C)=O)ccc1 + [H]; 112.6

**CCCC=Cc1cccc(S(C)(=O)=O)c1**

C-C: [CH3] + [CH2]CC=Cc1cccc(S(C)(=O)=O)c1; 90.1
C-C: [CH2]C + [CH2]C=Cc1cccc(S(C)(=O)=O)c1; 70.1
C-C: [CH2]CC + [CH]=Cc1cccc(S(C)(=O)=O)c1; 101.3
C-C: [CH]=CCCC + CS(=O)(=O)c1c[c]ccc1; 117.6
C-S: CCCC=Cc1c[c]ccc1 + C[S](=O)=O; 83.3
C-S: CCCC=Cc1cccc([S](=O)=O)c1 + [CH3]; 71.7
C-H: [CH2]CCC=Cc1cccc(S(C)(=O)=O)c1 + [H]; 101.6
C-H: C[CH]CC=Cc1cccc(S(C)(=O)=O)c1 + [H]; 99.0
C-H: CC[CH]C=Cc1cccc(S(C)(=O)=O)c1 + [H]; 81.5
C-H: CCC[C]=Cc1cccc(S(C)(=O)=O)c1 + [H]; 107.8
C-H: CCCC=[C]c1cccc(S(C)(=O)=O)c1 + [H]; 104.3
C-H: CCCC=Cc1[c]ccc(S(C)(=O)=O)c1 + [H]; 113.2
C-H: CCCC=Cc1c[c]cc(S(C)(=O)=O)c1 + [H]; 113.1
C-H: CCCC=Cc1cc[c]c(S(C)(=O)=O)c1 + [H]; 114.8
C-H: [CH2]S(=O)(=O)c1cccc(C=CCCC)c1 + [H]; 104.3
C-H: CCCC=Cc1[c]c(S(C)(=O)=O)ccc1 + [H]; 113.7

**CCCC=Cc1cccc(S)c1**

C-C: [CH3] + [CH2]CC=Cc1cccc(S)c1; 89.8
C-C: [CH2]C + [CH2]C=Cc1cccc(S)c1; 69.8
C-C: [CH2]CC + [CH]=Cc1cccc(S)c1; 100.9
C-C: [CH]=CCCC + Sc1c[c]ccc1; 116.6
C-S: CCCC=Cc1c[c]ccc1 + [SH]; 87.6
C-H: [CH2]CCC=Cc1cccc(S)c1 + [H]; 101.3
C-H: C[CH]CC=Cc1cccc(S)c1 + [H]; 99.0
C-H: CC[CH]C=Cc1cccc(S)c1 + [H]; 81.3
C-H: CCC[C]=Cc1cccc(S)c1 + [H]; 107.7
C-H: CCCC=[C]c1cccc(S)c1 + [H]; 104.0
C-H: CCCC=Cc1[c]ccc(S)c1 + [H]; 112.6
C-H: CCCC=Cc1c[c]cc(S)c1 + [H]; 112.4
C-H: CCCC=Cc1cc[c]c(S)c1 + [H]; 113.1
S-H: CCCC=Cc1cccc([S])c1 + [H]; 80.2
C-H: CCCC=Cc1[c]c(S)ccc1 + [H]; 112.6